# Calculated electron affinities of radicals (gas phase, 298.15 K, ±0.5 kcal/mol)

radical	anion	electron affinity (kcal/mol)
C[N]C1CCCC1C#N	C[N-]C1CCCC1C#N	31.6
CNC1CCC[C]1C#N	CNC1CCC[C-]1C#N	33.2
[NH]c1cocc1Br	[NH-]c1cocc1Br	33.9
NC(=O)[C]1CC(=O)N(Br)C1	NC(=O)[C-]1CC(=O)N(Br)C1	47.7
NC(=O)C1[CH]C(=O)N(Br)C1	NC(=O)C1[CH-]C(=O)N(Br)C1	58.7
[NH]C(=O)C1CC(=O)N(Br)C1	[NH-]C(=O)C1CC(=O)N(Br)C1	81.0